Bond dissociation enthalpy by substituent (calculated, isolated molecules, 298.15 K, ±0.02 eV)

| substituent | molecule | product | bond dissociation enthalpy (eV) |
| --- | --- | --- | --- |
| methoxy | COc1ccc(O[N+](=O)[O-])cc1 | COc1[c]cc(O[N+](=O)[O-])cc1 + [H] | 4.902 |
| aminomethyl | NCc1ccc(O[N+](=O)[O-])cc1 | NCc1[c]cc(O[N+](=O)[O-])cc1 + [H] | 4.902 |
| phenyl | O=[N+]([O-])Oc1ccc(-c2ccccc2)cc1 | O=[N+]([O-])Oc1c[c]c(-c2ccccc2)cc1 + [H] | 4.904 |
| H | nitrooxybenzene, O=[N+]([O-])Oc1ccccc1 | O=[N+]([O-])Oc1c[c]ccc1 + [H] | 4.911 |
| mercapto | O=[N+]([O-])Oc1ccc(S)cc1 | O=[N+]([O-])Oc1c[c]c(S)cc1 + [H] | 4.913 |
| formyl | O=Cc1ccc(O[N+](=O)[O-])cc1 | O=Cc1[c]cc(O[N+](=O)[O-])cc1 + [H] | 4.938 |
| methoxycarbonyl | COC(=O)c1ccc(O[N+](=O)[O-])cc1 | COC(=O)c1[c]cc(O[N+](=O)[O-])cc1 + [H] | 4.953 |
| trifluoromethyl | O=[N+]([O-])Oc1ccc(C(F)(F)F)cc1 | O=[N+]([O-])Oc1c[c]c(C(F)(F)F)cc1 + [H] | 4.974 |